Enthalpies of homolysis of O=C(C=CCO)c1ccc(Cl)cc1 (computed, gas phase, 298.15 K, machine-learned potential, ±0.02 eV)

| bond | radicals formed | enthalpy of homolysis (eV) |
| --- | --- | --- |
| C-H | O=C(C=CCO)c1c[c]c(Cl)cc1 + hydrogen atom ([H]) | 4.964 |
| C-H | O=C(C=CCO)c1[c]cc(Cl)cc1 + hydrogen atom ([H]) | 4.838 |
| C-H | O=C(C=[C]CO)c1ccc(Cl)cc1 + hydrogen atom ([H]) | 4.633 |
| C-H | O=C([C]=CCO)c1ccc(Cl)cc1 + hydrogen atom ([H]) | 4.607 |
| O-H | [O]CC=CC(=O)c1ccc(Cl)cc1 + hydrogen atom ([H]) | 4.574 |
| C-C | [CH]=CC(=O)c1ccc(Cl)cc1 + [CH2]O | 4.289 |
| C-C | O=[C]C=CCO + Clc1cc[c]cc1 | 4.243 |
| C-Cl | O=C(C=CCO)c1cc[c]cc1 + chlorine atom ([Cl]) | 4.215 |
| C-C | O=[C]c1ccc(Cl)cc1 + [CH]=CCO | 4.194 |
| C-O | [CH2]C=CC(=O)c1ccc(Cl)cc1 + hydroxyl radical ([OH]) | 3.301 |
| C-H | O=C(C=C[CH]O)c1ccc(Cl)cc1 + hydrogen atom ([H]) | 2.902 |